**Tautomeric equilibria, calculated (gas phase, 298.15 K, ±0.03 eV)**

tautomer A	tautomer B	ΔH (A to B) (eV)	ΔG (A to B) (eV)	B at equilibrium (%)
CC(=O)Oc1ccc2cc(Br)oc2c1	C=C(O)Oc1ccc2cc(Br)oc2c1	1.052	1.075	<1
CS(=O)(=O)NC(=S)Nc1ccc(C(F)(F)F)cc1	CS(=O)(=O)N=C(S)Nc1ccc(C(F)(F)F)cc1	0.241	0.227	<1
CS(=O)(=O)NC(=S)Nc1ccc(C(F)(F)F)cc1	CS(=O)(=O)NC(S)=Nc1ccc(C(F)(F)F)cc1	0.374	0.337	<1
CC(C)(C)CC(=O)c1cccc(N)c1	CC(C)(C)C=C(O)c1cccc(N)c1	0.530	0.517	<1
CC(=O)NCN=CCBr	CC(O)=NCN=CCBr	0.491	0.526	<1
CC(=O)NCN=CCBr	C=C(O)NCN=CCBr	1.030	1.069	<1